## Proton affinities of O=CC1CCCC1Cl, computed (gas phase, 298.15 K, machine-learned potential, ±1.9 kJ/mol)

ion formed,atom,proton affinity (kJ/mol)
[OH+]=CC1CCCC1Cl,O,811.6